Computed enthalpies of isomers (gas phase, 298.15 K)

**C16H18N4O (±4 kJ/mol)**

isomer,relative enthalpy (kJ/mol)
Cc1cc(CNc2ncncn2)cc(C(=O)C2CCC2)c1,41
CN(C)C[C@H](c1cnn[nH]1)c1ccc(O)c2ccccc12,113
C#C[C@H]1Cc2ccccc2C[C@H]1[C@H](C)n1nnnc1CO,266
Cc1ccnc2cc(Oc3ncn[nH]3)c(C(C)(C)C)cc12,26
NC(=O)[C@H]1C[C@H](Cc2ccnnc2)Cc2ccc(N)cc21,0
CC(C)(C)c1cc2[nH]ncc2cc1C(=O)Nc1ccc[nH]1,8
O=C(Nc1ccc2c(c1)CCCCCC2)c1cnncn1,65
NNc1ccc(NC(=O)[C@H]2CCCc3cccnc32)cc1,18

**C13H15ClO (±1 kJ/mol)**

isomer,relative enthalpy (kJ/mol)
COc1ccc([C@H]2CCC=C[C@H]2Cl)cc1,2
COc1ccc([C@H]2CCC=C[C@@H]2Cl)cc1,0

**C5H8Cl2O2 (±1.7 kJ/mol)**

isomer,relative enthalpy (kJ/mol)
COC(=O)CCC(Cl)Cl,52
O=C(O)CC[C@H](Cl)CCl,0
O=C(O)C[C@H](Cl)CCCl,1

**C7H14N2O (±0.8 kJ/mol)**

isomer,relative enthalpy (kJ/mol)
NC(=O)[C@H]1CCCC[C@H]1N,1
NC(=O)[C@H]1CCCC[C@@H]1N,0